Bonds broken and formed, computed (isolated molecules, 298.15 K, bond dissociation enthalpies in kcal/mol, from a machine-learned potential, ±0.6 kcal/mol)

C#Cc1cnc(NC(C)=O)cn1 + ClCl (chlorine) -> C#Cc1cnc(NC(C)=O)c(Cl)n1 + Cl (hydrogen chloride): ΔH -27.3 kcal/mol
  broken: C-H in C#Cc1cnc(NC(C)=O)cn1 108.8, Cl-Cl in ClCl (chlorine) 57.8
  formed: C-Cl in C#Cc1cnc(NC(C)=O)c(Cl)n1 90.9, H-Cl in Cl (hydrogen chloride) 103.0